# Bond dissociation enthalpies of C=CCC(C)CN(C)C, computed (isolated molecules, 298.15 K, ±2 kJ/mol)

| bond | radicals formed | bond dissociation enthalpy (kJ/mol) |
| --- | --- | --- |
| C-H | [CH]=CCC(C)CN(C)C + [H] | 465 |
| C-H | C=[C]CC(C)CN(C)C + [H] | 449 |
| C-H | [CH2]C(CC=C)CN(C)C + [H] | 427 |
| C-C | [CH]=C + [CH2]C(C)CN(C)C | 421 |
| C-H | C=CC[C](C)CN(C)C + [H] | 404 |
| C-H | [CH2]N(C)CC(C)CC=C + [H] | 387 |
| C-H | C=CCC(C)[CH]N(C)C + [H] | 386 |
| C-C | C=CC[CH]CN(C)C + [CH3] | 371 |
| C-H | C=C[CH]C(C)CN(C)C + [H] | 359 |
| C-C | C=CC[CH]C + [CH2]N(C)C | 336 |
| C-N | [CH2]C(C)CC=C + C[N]C | 333 |
| C-N | C=CCC(C)C[N]C + [CH3] | 325 |
| C-C | [CH2]C=C + C[CH]CN(C)C | 307 |